A relaxed molecule: calculated positions (Å); atoms in no particular order

atom x y z
C1 -1.670 1.635 -2.218
H2 2.654 -3.042 2.230
C3 -1.674 1.456 -0.722
H4 -2.449 0.730 -0.474
O5 1.064 -0.550 0.828
H6 -1.426 0.727 -2.768
H7 -1.959 2.416 -0.287
F8 -0.766 2.590 -2.571
C9 -0.343 1.003 -0.214
C10 2.575 -2.037 1.833
O11 0.257 -2.569 1.448
F12 -2.888 2.069 -2.636
H13 3.264 -1.900 1.004
H14 2.831 -1.310 2.601
H15 -0.968 -0.898 0.544
C16 1.173 -1.798 1.369
C17 -0.183 -0.177 0.373
H18 0.508 1.658 -0.343

Bonds of each atom but hydrogen, with their lengths:
C1: C3 1.507, H6 1.089, F8 1.362, F12 1.359
C3: C1 1.507, H4 1.091, H7 1.092, C9 1.495
O5: C16 1.365, C17 1.379
F8: C1 1.362
C9: C3 1.495, C17 1.328, H18 1.082
C10: H2 1.083, H13 1.087, H14 1.088, C16 1.496
O11: C16 1.200
F12: C1 1.359
C16: O5 1.365, C10 1.496, O11 1.200
C17: O5 1.379, C9 1.328, H15 1.079

Double bonds: C9=C17, O11=C16

C17=C9 E: O5 and C3 on opposite sides

SMILES: CC(=O)O/C=C/CC(F)F

Atoms in the order of the SMILES: C10, C16, O11, O5, C17, C9, C3, C1, F12, F8